**Proton affinities, calculated (gas phase, 298.15 K, ±2 kJ/mol)**

CC(C)COC(=O)C(N)c1ccccc1:

ion formed: atom, proton affinity (kJ/mol)
CC(C)COC(=O)C([NH3+])c1ccccc1: N, 939.5
CC(C)COC(=[OH+])C(N)c1ccccc1: O, 904.1

COC(=O)C1CCC1c1ccc([N+](=O)[O-])cc1:

COC(=[OH+])C1CCC1c1ccc([N+](=O)[O-])cc1: O, 833.7
C[OH+]C(=O)C1CCC1c1ccc([N+](=O)[O-])cc1: O, 769.0

ClCC1C=CCOO1:

ClCC1C=CC[OH+]O1: O, 781.1
ClCC1C=CCO[OH+]1: O, 775.3

CC(=O)OC(CCCl)Cc1ccccc1:

CC(=[OH+])OC(CCCl)Cc1ccccc1: O, 853.2
CC(=O)[OH+]C(CCCl)Cc1ccccc1: O, 800.0

NCOB(O)c1ccccc1Br:

[NH3+]COB(O)c1ccccc1Br: N, 916.5
NCOB([OH2+])c1ccccc1Br: O, 786.6

NCOC(=O)C(N)C(=O)O:

NCOC(=O)C([NH3+])C(=O)O: N, 913.9
NC(C(=O)O)C(=O)OC[NH3+]: N, 905.1

N#Cc1ccc(C2=CC2)cc1:

[NH+]#Cc1ccc(C2=CC2)cc1: N, 820.3

O=C(O)C1CCC(=O)C(C2CC2)C1:

O=C(O)C1CCC(=[OH+])C(C2CC2)C1: O, 872.4
O=C1CCC(C(O)=[OH+])CC1C1CC1: O, 799.5

CCc1cc(N(C)C)cc(S(C)(=O)=O)c1:

CCc1cc([NH+](C)C)cc(S(C)(=O)=O)c1: N, 922.4
CCc1cc(N(C)C)cc(S(C)(=O)=[OH+])c1: O, 860.5

CC(C)c1nnsn1:

CC(C)c1nsn[nH+]1: N, 851.7
CC(C)c1n[nH+]sn1: N, 813.1
CC(C)c1nns[nH+]1: N, 808.8

C=Cc1ccc(NC(C)=O)o1:

C=Cc1ccc(NC(C)=[OH+])o1: O, 883.4